# Conformers, calculated (gas phase, atoms numbered as in the SMILES, hydrogens last, machine-learned potential, ±0.1 kcal/mol)

## O=Cc1cocc1Cc1ccccc1

conformer: shape, energy above the lowest (kcal/mol)
- 1: O1-C2-C3-C4 -180°; C6-C7-C8-C9 -1°; C7-C8-C9-C10 -88°, 0.00
- 2: O1-C2-C3-C4 175°; C6-C7-C8-C9 102°; C7-C8-C9-C10 113°, 0.40

## CC#C[C@H]1NC(=O)[C@H]1c1ccc(OC)cc1

- 1: C6-C8-C9-C10 177°; C11-C12-O13-C14 179°, 0.00
- 2: C6-C8-C9-C10 1°; C11-C12-O13-C14 1°, 0.01
- 3: C6-C8-C9-C10 -153°; C11-C12-O13-C14 0°, 0.09
- 4: C6-C8-C9-C10 26°; C11-C12-O13-C14 1°, 0.09

## C[C@]1(B(O)O)CCC[C@@H]1/N=C/c1cnc(F)nc1

- 1: C1-C2-B3-O4 -12°; C2-B3-O4-H22 2°; C2-B3-O5-H23 178°; C8-C9-N10-C11 124°; N10-C11-C12-C13 -177°, 0.00
- 2: C1-C2-B3-O4 150°; C2-B3-O4-H22 176°; C2-B3-O5-H23 -178°; C8-C9-N10-C11 122°; N10-C11-C12-C13 0°, 3.13
- 3: C1-C2-B3-O4 -169°; C2-B3-O4-H22 6°; C2-B3-O5-H23 -2°; C8-C9-N10-C11 124°; N10-C11-C12-C13 -179°, 3.21
- 4: C1-C2-B3-O4 -100°; C2-B3-O4-H22 176°; C2-B3-O5-H23 -177°; C8-C9-N10-C11 124°; N10-C11-C12-C13 -1°, 3.23

## C[C@]1(B(O)O)CCC[C@@H]1/N=C\c1cnc(F)nc1

- 1: C1-C2-B3-O4 -113°; C2-B3-O4-H22 178°; C2-B3-O5-H23 -178°; C8-C9-N10-C11 132°; N10-C11-C12-C13 -147°, 0.00
- 2: C1-C2-B3-O4 10°; C2-B3-O4-H22 -179°; C2-B3-O5-H23 -178°; C8-C9-N10-C11 146°; N10-C11-C12-C13 -65°, 0.11